Bond dissociation enthalpies, computed (gas phase, 298.15 K, machine-learned potential, ±0.6 kcal/mol)

**O=CCNc1cccc([N+](=O)[O-])c1**

bond: radicals formed; bond dissociation enthalpy (kcal/mol)
- C-C: formyl radical, [CH]=O + [CH2]Nc1cccc([N+](=O)[O-])c1; 75.7
- C-N: [CH2]C=O + [NH]c1cccc([N+](=O)[O-])c1; 69.2
- C-N: [NH]CC=O + O=[N+]([O-])c1c[c]ccc1; 103.0
- C-H: O=[C]CNc1cccc([N+](=O)[O-])c1 + hydrogen atom, [H]; 91.8
- C-H: O=C[CH]Nc1cccc([N+](=O)[O-])c1 + hydrogen atom, [H]; 76.0
- N-H: O=CC[N]c1cccc([N+](=O)[O-])c1 + hydrogen atom, [H]; 92.3
- C-H: O=CCNc1[c]ccc([N+](=O)[O-])c1 + hydrogen atom, [H]; 113.8
- C-H: O=CCNc1c[c]cc([N+](=O)[O-])c1 + hydrogen atom, [H]; 113.3
- C-H: O=CCNc1cc[c]c([N+](=O)[O-])c1 + hydrogen atom, [H]; 116.6
- C-H: O=CCNc1[c]c([N+](=O)[O-])ccc1 + hydrogen atom, [H]; 115.5
- C-N: O=CCNc1c[c]ccc1 + O=[N+][O-]; 74.3

**COCCCO**

- C-O: methyl radical, [CH3] + [O]CCCO; 84.8
- C-O: methoxy radical, C[O] + [CH2]CCO; 87.9
- C-C: [CH2]OC + [CH2]CO; 88.6
- C-C: [CH2]COC + [CH2]O; 89.0
- C-O: [CH2]CCOC + hydroxyl radical, [OH]; 96.1
- C-H: [CH2]OCCCO + hydrogen atom, [H]; 96.9
- C-H: CO[CH]CCO + hydrogen atom, [H]; 95.7
- C-H: COC[CH]CO + hydrogen atom, [H]; 101.1
- C-H: COCC[CH]O + hydrogen atom, [H]; 93.5
- O-H: COCCC[O] + hydrogen atom, [H]; 105.9

**CC(=O)c1cccc(C(=O)CC(C)(C)C)c1**

- C-C: methyl radical, [CH3] + CC(C)(C)CC(=O)c1cccc([C]=O)c1; 85.4
- C-C: acetyl radical, C[C]=O + CC(C)(C)CC(=O)c1c[c]ccc1; 97.9
- C-C: CC(=O)c1c[c]ccc1 + CC(C)(C)C[C]=O; 96.8
- C-C: CC(=O)c1cccc([C]=O)c1 + [CH2]C(C)(C)C; 84.2
- C-C: [CH2]C(=O)c1cccc(C(C)=O)c1 + tert-butyl radical, C[C](C)C; 80.5
- C-C: C[C](C)CC(=O)c1cccc(C(C)=O)c1 + methyl radical, [CH3]; 85.9
- C-H: [CH2]C(=O)c1cccc(C(=O)CC(C)(C)C)c1 + hydrogen atom, [H]; 96.9
- C-H: CC(=O)c1[c]ccc(C(=O)CC(C)(C)C)c1 + hydrogen atom, [H]; 112.0
- C-H: CC(=O)c1c[c]cc(C(=O)CC(C)(C)C)c1 + hydrogen atom, [H]; 112.9
- C-H: CC(=O)c1cc[c]c(C(=O)CC(C)(C)C)c1 + hydrogen atom, [H]; 111.5
- C-H: CC(=O)c1cccc(C(=O)[CH]C(C)(C)C)c1 + hydrogen atom, [H]; 92.2
- C-H: [CH2]C(C)(C)CC(=O)c1cccc(C(C)=O)c1 + hydrogen atom, [H]; 102.4
- C-H: CC(=O)c1[c]c(C(=O)CC(C)(C)C)ccc1 + hydrogen atom, [H]; 110.7

**C=CC(OC=N)c1ccc(C)cc1**

- C-C: vinyl radical, [CH]=C + Cc1ccc([CH]OC=N)cc1; 89.6
- C-O: C=C[CH]c1ccc(C)cc1 + N=C[O]; 59.5
- C-O: C=CC([O])c1ccc(C)cc1 + [CH]=N; 98.9
- C-C: C=C[CH]OC=N + Cc1cc[c]cc1; 86.7
- C-C: C=CC(OC=N)c1cc[c]cc1 + methyl radical, [CH3]; 103.2
- C-H: [CH]=CC(OC=N)c1ccc(C)cc1 + hydrogen atom, [H]; 111.8
- C-H: C=[C]C(OC=N)c1ccc(C)cc1 + hydrogen atom, [H]; 109.3
- C-H: C=C[C](OC=N)c1ccc(C)cc1 + hydrogen atom, [H]; 80.5
- C-H: C=CC(O[C]=N)c1ccc(C)cc1 + hydrogen atom, [H]; 100.6
- N-H: C=CC(OC=[N])c1ccc(C)cc1 + hydrogen atom, [H]; 98.6
- C-H: C=CC(OC=N)c1[c]cc(C)cc1 + hydrogen atom, [H]; 113.2
- C-H: C=CC(OC=N)c1c[c]c(C)cc1 + hydrogen atom, [H]; 112.5
- C-H: [CH2]c1ccc(C(C=C)OC=N)cc1 + hydrogen atom, [H]; 89.6

**CCC(Cl)c1ccc(C#N)cc1**

- C-C: methyl radical, [CH3] + [CH2]C(Cl)c1ccc(C#N)cc1; 90.3
- C-C: ethyl radical, [CH2]C + N#Cc1ccc([CH]Cl)cc1; 76.0
- C-Cl: CC[CH]c1ccc(C#N)cc1 + chlorine atom, [Cl]; 71.7
- C-C: CC[CH]Cl + N#Cc1cc[c]cc1; 100.7
- C-C: CCC(Cl)c1cc[c]cc1 + [C]#N; 133.7
- C-H: [CH2]CC(Cl)c1ccc(C#N)cc1 + hydrogen atom, [H]; 101.9
- C-H: C[CH]C(Cl)c1ccc(C#N)cc1 + hydrogen atom, [H]; 97.9
- C-H: CC[C](Cl)c1ccc(C#N)cc1 + hydrogen atom, [H]; 85.3
- C-H: CCC(Cl)c1[c]cc(C#N)cc1 + hydrogen atom, [H]; 113.6
- C-H: CCC(Cl)c1c[c]c(C#N)cc1 + hydrogen atom, [H]; 114.6

**COC1CC(Cc2ccccc2)CCC1=O**

- C-O: methyl radical, [CH3] + [O]C1CC(Cc2ccccc2)CCC1=O; 82.3
- C-O: methoxy radical, C[O] + O=C1[CH]CC(Cc2ccccc2)CC1; 77.2
- C-C: COC1C[CH]CCC1=O + benzyl radical, [CH2]c1ccccc1; 77.8
- C-C: [CH2]C1CCC(=O)C(OC)C1 + phenyl radical, [c]1ccccc1; 103.6
- C-H: [CH2]OC1CC(Cc2ccccc2)CCC1=O + hydrogen atom, [H]; 96.4
- C-H: CO[C]1CC(Cc2ccccc2)CCC1=O + hydrogen atom, [H]; 82.7
- C-H: COC1[CH]C(Cc2ccccc2)CCC1=O + hydrogen atom, [H]; 100.2
- C-H: COC1C[C](Cc2ccccc2)CCC1=O + hydrogen atom, [H]; 98.1
- C-H: COC1CC([CH]c2ccccc2)CCC1=O + hydrogen atom, [H]; 88.4
- C-H: COC1CC(Cc2[c]cccc2)CCC1=O + hydrogen atom, [H]; 112.5
- C-H: COC1CC(Cc2c[c]ccc2)CCC1=O + hydrogen atom, [H]; 112.5
- C-H: COC1CC(Cc2cc[c]cc2)CCC1=O + hydrogen atom, [H]; 112.9
- C-H: COC1CC(Cc2ccccc2)[CH]CC1=O + hydrogen atom, [H]; 99.2
- C-H: COC1CC(Cc2ccccc2)C[CH]C1=O + hydrogen atom, [H]; 92.0

**CNc1cc(OC(F)(F)F)nc2c1C(CN)C(C(C)C)(N(C)C)S2**

- C-N: methyl radical, [CH3] + CC(C)C1(N(C)C)Sc2nc(OC(F)(F)F)cc([NH])c2C1CN; 81.7
- C-N: C[NH] + CC(C)C1(N(C)C)Sc2nc(OC(F)(F)F)c[c]c2C1CN; 107.8
- C-O: CNc1c[c]nc2c1C(CN)C(C(C)C)(N(C)C)S2 + [O]C(F)(F)F; 111.3
- C-O: CNc1cc([O])nc2c1C(CN)C(C(C)C)(N(C)C)S2 + F[C](F)F; 84.2
- C-F: CNc1cc(O[C](F)F)nc2c1C(CN)C(C(C)C)(N(C)C)S2 + fluorine atom, [F]; 129.2
- C-C: CNc1cc(OC(F)(F)F)nc2c1[CH]C(C(C)C)(N(C)C)S2 + [CH2]N; 64.9
- C-N: [CH2]C1c2c(NC)cc(OC(F)(F)F)nc2SC1(C(C)C)N(C)C + amino radical, [NH2]; 88.0
- C-C: CNc1cc(OC(F)(F)F)nc2c1C(CN)[C](N(C)C)S2 + isopropyl radical, C[CH]C; 72.4
- C-C: C[CH]C1(N(C)C)Sc2nc(OC(F)(F)F)cc(NC)c2C1CN + methyl radical, [CH3]; 83.2
- C-N: CNc1cc(OC(F)(F)F)nc2c1C(CN)[C](C(C)C)S2 + C[N]C; 66.7
- C-N: C[N]C1(C(C)C)Sc2nc(OC(F)(F)F)cc(NC)c2C1CN + methyl radical, [CH3]; 76.0
- C-H: [CH2]Nc1cc(OC(F)(F)F)nc2c1C(CN)C(C(C)C)(N(C)C)S2 + hydrogen atom, [H]; 93.3
- N-H: C[N]c1cc(OC(F)(F)F)nc2c1C(CN)C(C(C)C)(N(C)C)S2 + hydrogen atom, [H]; 96.1
- C-H: CNc1[c]c(OC(F)(F)F)nc2c1C(CN)C(C(C)C)(N(C)C)S2 + hydrogen atom, [H]; 115.5
- C-H: CNc1cc(OC(F)(F)F)nc2c1[C](CN)C(C(C)C)(N(C)C)S2 + hydrogen atom, [H]; 78.9
- C-H: CNc1cc(OC(F)(F)F)nc2c1C([CH]N)C(C(C)C)(N(C)C)S2 + hydrogen atom, [H]; 92.2
- N-H: CNc1cc(OC(F)(F)F)nc2c1C(C[NH])C(C(C)C)(N(C)C)S2 + hydrogen atom, [H]; 101.7
- C-H: CNc1cc(OC(F)(F)F)nc2c1C(CN)C([C](C)C)(N(C)C)S2 + hydrogen atom, [H]; 94.2
- C-H: [CH2]C(C)C1(N(C)C)Sc2nc(OC(F)(F)F)cc(NC)c2C1CN + hydrogen atom, [H]; 100.3
- C-H: [CH2]N(C)C1(C(C)C)Sc2nc(OC(F)(F)F)cc(NC)c2C1CN + hydrogen atom, [H]; 95.4